# Conformers, calculated (isolated molecules, atoms numbered as in the SMILES, hydrogens last, machine-learned potential, ±0.4 kJ/mol)

## CS[C@@H]1O[C@@H]1C1CCC1

conformer: shape, ΔE (kJ/mol)
1: C1-S2-C3-O4 -79°; O4-C5-C6-C7 90°, 0.00
2: C1-S2-C3-O4 -85°; O4-C5-C6-C7 -27°, 1.72
3: C1-S2-C3-O4 -82°; O4-C5-C6-C7 -174°, 3.47
4: C1-S2-C3-O4 169°; O4-C5-C6-C7 91°, 6.99

## CC(=O)O[C@@H]1CCN(O)C1

1: C1-C2-O4-C5 179°; C2-O4-C5-C6 -174°; C7-N8-O9-H19 -129°, 0.00
2: C1-C2-O4-C5 -180°; C2-O4-C5-C6 -74°; C7-N8-O9-H19 -123°, 1.52
3: C1-C2-O4-C5 -179°; C2-O4-C5-C6 -174°; C7-N8-O9-H19 124°, 2.27
4: C1-C2-O4-C5 180°; C2-O4-C5-C6 -172°; C7-N8-O9-H19 125°, 2.88
5: C1-C2-O4-C5 179°; C2-O4-C5-C6 -74°; C7-N8-O9-H19 126°, 4.17